## Calculated isomers (isolated molecules, 298.15 K)

### C7H8FNOS (±2 kJ/mol)

isomer                   enthalpy above the lowest of these (kJ/mol)
NC(=O)[C@@H](F)Cc1cccs1  0
CC(=O)Nc1ccc(CF)s1       43
N=C(Cc1cccs1)OCF         87
O/N=C(\CCF)c1cccs1       209
O=N[C@@H](CCF)c1cccs1    290

### C9H16O2 (±2 kJ/mol)

isomer                         enthalpy above the lowest of these (kJ/mol)
C[C@@H]1CC[C@@H]2CCCO[C@@]21O  0
CC(=O)O/C=C(\C)C(C)(C)C        21
C=C(C)COC(=O)CC(C)C            31
CC[C@@H]1CCCO[C@H]1C(C)=O      40
OCC[C@@H]1CCC=C[C@H]1CO        88

### C11H12N2O3 (±1.1 kJ/mol)

isomer                           enthalpy above the lowest of these (kJ/mol)
NC(=O)CC(=O)/C=C(\O)c1ccc(N)cc1  0
NC(=O)CC(=O)/C=C(/O)c1ccc(N)cc1  52

### C14H21N3 (±1.1 kJ/mol)

isomer                                  enthalpy above the lowest of these (kJ/mol)
C=C[C@@]12CCC[C@@H]1NC[C@H]2CCn1ccnc1   0
C=C[C@@]12CCC[C@@H]1NC[C@@H]2CCn1ccnc1  3
C=C[C@@]12CCC[C@H]1NC[C@H]2CCn1ccnc1    40
C=C[C@@]12CCC[C@H]1NC[C@@H]2CCn1ccnc1   51

### C7H8ClNO4 (±1 kJ/mol)

isomer                               enthalpy above the lowest of these (kJ/mol)
O=C(O)C[C@@H]1C(=O)NC(=O)[C@H]1CCl   0
O=C(O)C[C@@H]1C(=O)NC(=O)[C@@H]1CCl  9

### C11H14S (±0.9 kJ/mol)

isomer               enthalpy above the lowest of these (kJ/mol)
CSC/C=C/c1cccc(C)c1  0
CSC/C=C\c1cccc(C)c1  8

### C6H11FOSi (±0.8 kJ/mol)

isomer                     enthalpy above the lowest of these (kJ/mol)
C=C[C@@H](CF)O/C=C/[SiH3]  0
C=C[C@@H](CF)O/C=C\[SiH3]  8

### C6H11NO3 (±1.9 kJ/mol)

isomer                enthalpy above the lowest of these (kJ/mol)
CCCOC(=O)CC(N)=O      0
CCC(=O)OCNC(C)=O      3
CC(=O)COC(=O)CCN      80
CN(C)COC(=O)CC=O      145
NCCOC(=O)C[C@@H]1CO1  200